Bond dissociation enthalpies of CN1CC2CCCC2C1, calculated (isolated molecules, 298.15 K, machine-learned potential, ±0.5 kcal/mol)

bond	radicals formed	bond dissociation enthalpy (kcal/mol)
C-N	[CH3] + C1CC2C[N]CC2C1	79.8
C-H	CN1[CH]C2CCCC2C1 + [H]	91.6
C-H	[CH2]N1CC2CCCC2C1 + [H]	92.8
C-H	CN1CC2[CH]CCC2C1 + [H]	98.6
C-H	CN1CC2C[CH]CC2C1 + [H]	99.3
C-H	CN1C[C]2CCCC2C1 + [H]	99.5